# Bond dissociation enthalpy by substituent (computed, gas phase, 298.15 K, from a machine-learned potential, ±2 kJ/mol)

substituent	molecule	product	bond dissociation enthalpy (kJ/mol)
dimethylamino	CN(C)c1cc(C#N)n[nH]1	CN(C)C1=CC(C#N)=N[N]1 + [H]	362.8
methoxy	COc1cc(C#N)n[nH]1	COC1=CC(C#N)=N[N]1 + [H]	404.1
methylthio	CSc1cc(C#N)n[nH]1	CSC1=CC(C#N)=N[N]1 + [H]	407.2
mercapto	N#Cc1cc(S)[nH]n1	N#CC1=N[N]C(S)=C1 + [H]	414.3
4-cyanophenyl	N#Cc1ccc(-c2cc(C#N)n[nH]2)cc1	N#CC1=N[N]C(c2ccc(C#N)cc2)=C1 + [H]	424.5
bromo	N#Cc1cc(Br)[nH]n1	N#CC1=N[N]C(Br)=C1 + [H]	440.0
tert-butyl	CC(C)(C)c1cc(C#N)n[nH]1	CC(C)(C)C1=CC(C#N)=N[N]1 + [H]	441.4
ethynyl	C#Cc1cc(C#N)n[nH]1	C#CC1=CC(C#N)=N[N]1 + [H]	441.6
methyl	Cc1cc(C#N)n[nH]1	CC1=CC(C#N)=N[N]1 + [H]	443.6
oxiranyl	N#Cc1cc(C2CO2)[nH]n1	N#CC1=N[N]C(C2CO2)=C1 + [H]	448.3
H	N#Cc1cc[nH]n1	N#CC1=N[N]C=C1 + [H]	459.4
acetyl	CC(=O)c1cc(C#N)n[nH]1	CC(=O)C1=CC(C#N)=N[N]1 + [H]	466.1
difluoromethyl	N#Cc1cc(C(F)F)[nH]n1	N#CC1=N[N]C(C(F)F)=C1 + [H]	466.6
methylsulfonyl	CS(=O)(=O)c1cc(C#N)n[nH]1	CS(=O)(=O)C1=CC(C#N)=N[N]1 + [H]	466.7
nitro	N#Cc1cc([N+](=O)[O-])[nH]n1	N#CC1=N[N]C([N+](=O)[O-])=C1 + [H]	473.8